# Bonds broken and formed (calculated, gas phase, 298.15 K, bond dissociation enthalpies in kcal/mol, from a machine-learned potential, ±0.5 kcal/mol)

CC(=O)c1ccc(N)o1 + S (hydrogen sulfide) -> CC(=O)c1ccc(S)o1 + N (ammonia): ΔH 1.8 kcal/mol
  broken: C-N in CC(=O)c1ccc(N)o1 112.4, S-H in S (hydrogen sulfide) 90.9
  formed: C-S in CC(=O)c1ccc(S)o1 94.3, N-H in N (ammonia) 107.2